Relaxed molecules, calculated positions (Å). Atoms in the order of the SMILES, hydrogens last

CC(=O)NCO/C=C/N(C)C

Positions:
C1 0.172 -1.191 -3.197
C2 -0.735 -0.286 -2.403
O3 -1.749 -0.696 -1.871
N4 -0.356 1.030 -2.355
C5 -1.006 1.974 -1.491
O6 -0.345 2.129 -0.253
C7 -0.392 0.986 0.519
C8 0.700 0.584 1.179
N9 0.807 -0.566 1.963
C10 1.502 -0.349 3.219
C11 -0.415 -1.322 2.121
H12 1.072 -0.694 -3.551
H13 0.447 -2.035 -2.569
H14 -0.384 -1.575 -4.049
H15 0.556 1.267 -2.701
H16 -1.000 2.958 -1.949
H17 -2.027 1.623 -1.346
H18 -1.336 0.459 0.518
H19 1.605 1.174 1.104
H20 1.733 -1.310 3.673
H21 2.436 0.179 3.032
H22 0.907 0.240 3.929
H23 -1.192 -0.751 2.647
H24 -0.200 -2.224 2.689
H25 -0.800 -1.609 1.143

CC(=O)N[C@H]1O[C@@H]1C(C)=O

Positions:
C1 -2.126 0.977 2.756
C2 -0.860 0.517 2.082
O3 0.196 0.387 2.663
N4 -0.984 0.296 0.730
C5 0.089 -0.196 -0.034
O6 -0.084 -1.451 -0.682
C7 -0.002 -0.265 -1.494
C8 1.215 -0.093 -2.354
C9 2.402 -0.961 -2.057
O10 1.188 0.728 -3.244
H11 -2.006 0.875 3.828
H12 -2.301 2.026 2.517
H13 -2.989 0.403 2.423
H14 -1.897 0.328 0.311
H15 1.037 -0.058 0.466
H16 -0.927 0.045 -1.969
H17 2.138 -2.002 -2.245
H18 2.681 -0.896 -1.006
H19 3.231 -0.660 -2.688